**Computed enthalpies of homolysis (gas phase, 298.15 K, machine-learned potential, ±2 kJ/mol)**

C#CCC(C)CC(N)=O

{"bond": "C-C", "radicals_formed": "[C]#C + [CH2]C(C)CC(N)=O", "enthalpy_of_homolysis_kj_per_mol": 531.3}
{"bond": "C-C", "radicals_formed": "C#C[CH2] + C[CH]CC(N)=O", "enthalpy_of_homolysis_kj_per_mol": 330.1}
{"bond": "C-C", "radicals_formed": "C#CC[CH]CC(N)=O + [CH3]", "enthalpy_of_homolysis_kj_per_mol": 378.6}
{"bond": "C-C", "radicals_formed": "C#CC[CH]C + [CH2]C(N)=O", "enthalpy_of_homolysis_kj_per_mol": 365.6}
{"bond": "C-C", "radicals_formed": "C#CCC([CH2])C + N[C]=O", "enthalpy_of_homolysis_kj_per_mol": 371.7}
{"bond": "C-N", "radicals_formed": "C#CCC(C)C[C]=O + [NH2]", "enthalpy_of_homolysis_kj_per_mol": 415.6}
{"bond": "C-H", "radicals_formed": "[C]#CCC(C)CC(N)=O + [H]", "enthalpy_of_homolysis_kj_per_mol": 555.2}
{"bond": "C-H", "radicals_formed": "C#C[CH]C(C)CC(N)=O + [H]", "enthalpy_of_homolysis_kj_per_mol": 376.9}
{"bond": "C-H", "radicals_formed": "C#CC[C](C)CC(N)=O + [H]", "enthalpy_of_homolysis_kj_per_mol": 407.6}
{"bond": "C-H", "radicals_formed": "C#CCC([CH2])CC(N)=O + [H]", "enthalpy_of_homolysis_kj_per_mol": 427.7}
{"bond": "C-H", "radicals_formed": "C#CCC(C)[CH]C(N)=O + [H]", "enthalpy_of_homolysis_kj_per_mol": 399.9}
{"bond": "N-H", "radicals_formed": "C#CCC(C)CC([NH])=O + [H]", "enthalpy_of_homolysis_kj_per_mol": 470.8}

FC(F)(F)C1CCCC2CCCCC2O1

{"bond": "C-F", "radicals_formed": "[F] + F[C](F)C1CCCC2CCCCC2O1", "enthalpy_of_homolysis_kj_per_mol": 538.4}
{"bond": "C-C", "radicals_formed": "F[C](F)F + [CH]1CCCC2CCCCC2O1", "enthalpy_of_homolysis_kj_per_mol": 400.0}
{"bond": "C-H", "radicals_formed": "FC(F)(F)[C]1CCCC2CCCCC2O1 + [H]", "enthalpy_of_homolysis_kj_per_mol": 391.7}
{"bond": "C-H", "radicals_formed": "FC(F)(F)C1[CH]CCC2CCCCC2O1 + [H]", "enthalpy_of_homolysis_kj_per_mol": 409.6}
{"bond": "C-H", "radicals_formed": "FC(F)(F)C1C[CH]CC2CCCCC2O1 + [H]", "enthalpy_of_homolysis_kj_per_mol": 413.9}
{"bond": "C-H", "radicals_formed": "FC(F)(F)C1CC[CH]C2CCCCC2O1 + [H]", "enthalpy_of_homolysis_kj_per_mol": 408.9}
{"bond": "C-H", "radicals_formed": "FC(F)(F)C1CCC[C]2CCCCC2O1 + [H]", "enthalpy_of_homolysis_kj_per_mol": 399.4}
{"bond": "C-H", "radicals_formed": "FC(F)(F)C1CCCC2[CH]CCCC2O1 + [H]", "enthalpy_of_homolysis_kj_per_mol": 415.6}
{"bond": "C-H", "radicals_formed": "FC(F)(F)C1CCCC2C[CH]CCC2O1 + [H]", "enthalpy_of_homolysis_kj_per_mol": 415.4}
{"bond": "C-H", "radicals_formed": "FC(F)(F)C1CCCC2CC[CH]CC2O1 + [H]", "enthalpy_of_homolysis_kj_per_mol": 413.1}
{"bond": "C-H", "radicals_formed": "FC(F)(F)C1CCCC2CCC[CH]C2O1 + [H]", "enthalpy_of_homolysis_kj_per_mol": 416.4}
{"bond": "C-H", "radicals_formed": "FC(F)(F)C1CCCC2CCCC[C]2O1 + [H]", "enthalpy_of_homolysis_kj_per_mol": 400.6}

Fc1ccc(C[SiH3])cc1

{"bond": "C-F", "radicals_formed": "[F] + [SiH3]Cc1cc[c]cc1", "enthalpy_of_homolysis_kj_per_mol": 529.6}
{"bond": "C-C", "radicals_formed": "Fc1cc[c]cc1 + [CH2][SiH3]", "enthalpy_of_homolysis_kj_per_mol": 426.0}
{"bond": "C-Si", "radicals_formed": "[CH2]c1ccc(F)cc1 + [SiH3]", "enthalpy_of_homolysis_kj_per_mol": 313.6}
{"bond": "C-H", "radicals_formed": "Fc1[c]cc(C[SiH3])cc1 + [H]", "enthalpy_of_homolysis_kj_per_mol": 481.4}
{"bond": "C-H", "radicals_formed": "Fc1c[c]c(C[SiH3])cc1 + [H]", "enthalpy_of_homolysis_kj_per_mol": 472.4}
{"bond": "C-H", "radicals_formed": "Fc1ccc([CH][SiH3])cc1 + [H]", "enthalpy_of_homolysis_kj_per_mol": 369.0}
{"bond": "Si-H", "radicals_formed": "Fc1ccc(C[SiH2])cc1 + [H]", "enthalpy_of_homolysis_kj_per_mol": 385.8}